Computed binding of pairs of molecules (isolated molecules, best geometry found, against the relaxed molecules far apart, from a machine-learned potential, ±0.004 eV)

pair                                             binding energy (eV)
ClC1CCC1 with methane, C                         0.061
cyclopentane, C1CCCC1 with hydrogen fluoride, F  0.092
CC=C=CSC with fluoromethane, CF                  0.144
O=CCCF with furan, c1ccoc1                       0.174
N/N=C/CCO with water, O                          0.203
CC([SiH3])=S with ethylene oxide, C1CO1          0.273
FC(F)(F)C[SiH3] with formamide, NC=O             0.284
C=C(C)/C=C/N with trimethylamine, CN(C)C         0.286